Calculated conformers (gas phase, atoms numbered as in the SMILES, hydrogens last, from a machine-learned potential, ±0.1 kcal/mol)

**c1coc(CN[C@@H]2CCC[C@@H]3CNCN[C@H]32)c1**

{"conformer": "1", "shape": "O3-C4-C5-N6 -156°; C4-C5-N6-C7 95°; C5-N6-C7-C8 -56°; N6 on C7 equatorial; C12 on C11 equatorial; N15 on C16 equatorial; C10 on C11 equatorial; C7 on C16 equatorial", "relative_energy_kcal_per_mol": 0.00}
{"conformer": "2", "shape": "O3-C4-C5-N6 -60°; C4-C5-N6-C7 -52°; C5-N6-C7-C8 -75°", "relative_energy_kcal_per_mol": 1.92}
{"conformer": "3", "shape": "O3-C4-C5-N6 165°; C4-C5-N6-C7 178°; C5-N6-C7-C8 -80°", "relative_energy_kcal_per_mol": 2.83}
{"conformer": "4", "shape": "O3-C4-C5-N6 62°; C4-C5-N6-C7 -165°; C5-N6-C7-C8 -64°", "relative_energy_kcal_per_mol": 3.62}
{"conformer": "5", "shape": "O3-C4-C5-N6 57°; C4-C5-N6-C7 94°; C5-N6-C7-C8 -67°", "relative_energy_kcal_per_mol": 5.05}

**c1coc(CN[C@@H]2CCC[C@H]3CNCN[C@@H]32)c1**

{"conformer": "1", "shape": "O3-C4-C5-N6 -63°; C4-C5-N6-C7 -51°; C5-N6-C7-C8 -69°; hydrogen bond N6-H···N15 2.27 Å", "relative_energy_kcal_per_mol": 0.00}
{"conformer": "2", "shape": "O3-C4-C5-N6 62°; C4-C5-N6-C7 -166°; C5-N6-C7-C8 -71°; hydrogen bond N6-H···N15 2.27 Å", "relative_energy_kcal_per_mol": 0.98}
{"conformer": "3", "shape": "O3-C4-C5-N6 -65°; C4-C5-N6-C7 177°; C5-N6-C7-C8 -139°", "relative_energy_kcal_per_mol": 1.32}
{"conformer": "4", "shape": "O3-C4-C5-N6 -133°; C4-C5-N6-C7 87°; C5-N6-C7-C8 -77°; hydrogen bond N6-H···N15 2.22 Å", "relative_energy_kcal_per_mol": 1.55}
{"conformer": "5", "shape": "O3-C4-C5-N6 -75°; C4-C5-N6-C7 -171°; C5-N6-C7-C8 -58°", "relative_energy_kcal_per_mol": 2.20}